Enthalpies of isomers of C10H12N2 (computed, gas phase, 298.15 K, ±0.5 kcal/mol):

isomer: relative enthalpy (kcal/mol)
Cc1cc2cccc(CN)c2[nH]1: 0.0
CCc1cccc2cc(N)[nH]c12: 0.5
CCc1ccc2c(N)c[nH]c2c1: 5.1
CC(C)c1cc(N)cc(C#N)c1: 5.4
N#CCCCc1ccc(N)cc1: 7.5
C[C@@](N)(C#N)Cc1ccccc1: 10.2
N#Cc1cccc(CCCN)c1: 13.2
CN(C)c1cc2ccccc2[nH]1: 14.3
C=CCN/C=C/c1ccncc1: 40.5
c1cc(C2CC2)nc(C2CC2)n1: 43.3
C#Cc1nccc(C(C)(C)C)n1: 47.4
C#CCc1cc(C2CCC2)n[nH]1: 77.1